## Calculated length of the N=O bond by substituent (isolated molecules)

substituent: molecule | length of the N=O bond (Å)
- cyano: N#CCO[N+](=O)[O-] | 1.191
- acetyl: CC(=O)CO[N+](=O)[O-] | 1.193
- mercapto: O=[N+]([O-])OCS | 1.194
- chloromethyl: O=[N+]([O-])OCCCl | 1.195
- 2-furyl: O=[N+]([O-])OCc1ccco1 | 1.197
- benzyl: O=[N+]([O-])OCCc1ccccc1 | 1.197
- nitro: O=[N+]([O-])CO[N+](=O)[O-] | 1.198
- tert-butyl: CC(C)(C)CO[N+](=O)[O-] | 1.199
- bromo: O=[N+]([O-])OCBr | 1.199
- methoxy: COCO[N+](=O)[O-] | 1.201
- acetoxy: CC(=O)OCO[N+](=O)[O-] | 1.202
- propynyl: CC#CCO[N+](=O)[O-] | 1.204
- 4-pyridyl: O=[N+]([O-])OCc1ccncc1 | 1.204
- 4-chlorophenyl: O=[N+]([O-])OCc1ccc(Cl)cc1 | 1.206
- aminomethyl: NCCO[N+](=O)[O-] | 1.206
- 4-methylphenyl: Cc1ccc(CO[N+](=O)[O-])cc1 | 1.206
- propargyl: C#CCCO[N+](=O)[O-] | 1.206
- 4-fluorophenyl: O=[N+]([O-])OCc1ccc(F)cc1 | 1.206
- 4-aminophenyl: Nc1ccc(CO[N+](=O)[O-])cc1 | 1.207
- isopropyl: CC(C)CO[N+](=O)[O-] | 1.207